Computed torsional profiles (isolated molecules, the rest relaxed at each angle, atoms numbered as in the SMILES, hydrogens last, from a machine-learned potential, ±0.1 kcal/mol)

C[Si](C)(C)[C@@H]1C=CCCC1

| C1-Si2-C5-C6 angle (degrees) | torsional energy (kcal/mol) |
| --- | --- |
| 0 | 2.6 |
| 30 | 1.3 |
| 60 | 0.0 |
| 90 | 1.0 |
| 120 | 2.6 |
| 150 | 1.3 |
| 180 | 0.0 |
| 210 | 1.1 |
| 240 | 2.6 |
| 270 | 1.3 |
| 300 | 0.0 |
| 330 | 1.1 |

[SiH3]C/C=C/c1cccs1

| Si1-C2-C3-C4 angle (degrees) | torsional energy (kcal/mol) |
| --- | --- |
| 0 | 1.6 |
| 30 | 1.8 |
| 60 | 1.4 |
| 90 | 0.2 |
| 120 | 0.2 |
| 150 | 1.7 |
| 180 | 3.2 |
| 210 | 1.7 |
| 240 | 0.2 |
| 270 | 0.2 |
| 300 | 1.4 |
| 330 | 1.8 |

FC(F)(F)C=S

| F1-C2-C5-S6 angle (degrees) | torsional energy (kcal/mol) |
| --- | --- |
| 0 | 0.0 |
| 30 | 0.5 |
| 60 | 1.0 |
| 90 | 0.5 |
| 120 | 0.0 |
| 150 | 0.5 |
| 180 | 1.0 |
| 210 | 0.5 |
| 240 | 0.0 |
| 270 | 0.5 |
| 300 | 1.0 |
| 330 | 0.5 |

Fc1ccc(/C=C/C2CC2)cc1

| C4-C5-C6-C7 angle (degrees) | torsional energy (kcal/mol) |
| --- | --- |
| 0 | 0.1 |
| 30 | 0.2 |
| 60 | 1.9 |
| 90 | 3.5 |
| 120 | 1.9 |
| 150 | 0.2 |
| 180 | 0.1 |
| 210 | 0.2 |
| 240 | 1.9 |
| 270 | 3.5 |
| 300 | 1.9 |
| 330 | 0.2 |

[SiH3]CC(Br)Br

| Si1-C2-C3-Br4 angle (degrees) | torsional energy (kcal/mol) |
| --- | --- |
| 0 | 4.7 |
| 30 | 2.1 |
| 60 | 0.0 |
| 90 | 1.9 |
| 120 | 4.0 |
| 150 | 1.5 |
| 180 | 0.0 |
| 210 | 1.5 |
| 240 | 4.0 |
| 270 | 1.9 |
| 300 | 0.0 |
| 330 | 2.1 |

NC[C@@H]1C=N1

| N1-C2-C3-C4 angle (degrees) | torsional energy (kcal/mol) |
| --- | --- |
| 0 | 0.3 |
| 30 | 0.2 |
| 60 | 1.5 |
| 90 | 1.5 |
| 120 | 0.2 |
| 150 | 0.2 |
| 180 | 1.6 |
| 210 | 2.2 |
| 240 | 1.3 |
| 270 | 1.0 |
| 300 | 1.9 |
| 330 | 1.7 |